Vibrations, calculated (isolated molecules, harmonic):

C[S@](=O)N(C(=O)O)c1ccncc1, C7H8N2O3S:

Vibrational wavenumbers, cm⁻¹: 34, 53, 82, 116, 130, 227, 237, 252, 300, 317, 371, 389, 411, 432, 510, 543, 643, 673, 696, 740, 754, 766, 829, 831, 870, 948, 958, 977, 983, 1003, 1010, 1036, 1088, 1106, 1110, 1235, 1247, 1257, 1316, 1338, 1361, 1444, 1456, 1466, 1467, 1532, 1616, 1635, 1844, 3045, 3155, 3161, 3181, 3183, 3206, 3233, 3373
Zero-point energy: 4.164 eV
Entropy at 298.15 K (vibrations below 60 cm^-1 counted as 60): 454.9 J/(mol K)
Rotational constants (GHz): 1.282, 0.526, 0.443

C[S@](=O)N(C(N)=O)C(=O)O, C3H6N2O4S:

Vibrational wavenumbers, cm⁻¹: 65, 87, 115, 149, 220, 253, 296, 320, 344, 390, 445, 472, 488, 521, 641, 680, 702, 757, 765, 784, 909, 957, 971, 1003, 1112, 1137, 1184, 1255, 1330, 1420, 1455, 1469, 1523, 1628, 1728, 1831, 3050, 3159, 3174, 3199, 3449, 3687
Zero-point energy: 3.046 eV
Entropy at 298.15 K (vibrations below 60 cm^-1 counted as 60): 413.6 J/(mol K)
Rotational constants (GHz): 1.549, 1.198, 0.767

C[S@](=O)N(O)C(=O)O, C2H5NO4S:

Vibrational wavenumbers, cm⁻¹: 80, 113, 204, 212, 284, 294, 335, 366, 396, 503, 539, 579, 699, 716, 751, 793, 951, 965, 987, 1081, 1118, 1282, 1334, 1449, 1454, 1457, 1478, 1833, 3054, 3165, 3177, 3480, 3545
Zero-point energy: 2.397 eV
Entropy at 298.15 K (vibrations below 60 cm^-1 counted as 60): 377.1 J/(mol K)
Rotational constants (GHz): 2.955, 1.537, 1.084

C[S@](=O)N(Oc1ccccc1)C(=O)O, C8H9NO4S:

Vibrational wavenumbers, cm⁻¹: 35, 47, 58, 78, 85, 174, 201, 208, 229, 288, 346, 368, 389, 417, 429, 476, 514, 561, 591, 620, 637, 701, 709, 738, 765, 781, 830, 838, 910, 948, 962, 982, 990, 1001, 1017, 1044, 1096, 1107, 1171, 1181, 1185, 1198, 1234, 1332, 1335, 1350, 1430, 1455, 1469, 1492, 1525, 1643, 1650, 1814, 3055, 3164, 3171, 3188, 3195, 3207, 3214, 3223, 3794
Zero-point energy: 4.578 eV
Entropy at 298.15 K (vibrations below 60 cm^-1 counted as 60): 486.1 J/(mol K)
Rotational constants (GHz): 1.083, 0.428, 0.362

C[S@](=O)N([SiH3])C(=O)O, C2H7NO3SSi:

Vibrational wavenumbers, cm⁻¹: 67, 95, 138, 168, 224, 231, 273, 304, 363, 406, 466, 517, 649, 690, 702, 737, 788, 858, 948, 958, 962, 973, 973, 1025, 1051, 1096, 1289, 1342, 1456, 1467, 1480, 1810, 2268, 2297, 2315, 3046, 3157, 3160, 3331
Zero-point energy: 2.733 eV
Entropy at 298.15 K (vibrations below 60 cm^-1 counted as 60): 401.8 J/(mol K)
Rotational constants (GHz): 1.961, 1.318, 0.967

CSN(C(=O)O)C1CC1, C5H9NO2S:

Vibrational wavenumbers, cm⁻¹: 54, 71, 88, 111, 179, 190, 265, 272, 404, 422, 500, 549, 566, 694, 722, 773, 790, 836, 893, 962, 973, 981, 1036, 1060, 1074, 1111, 1131, 1175, 1196, 1227, 1282, 1345, 1399, 1435, 1466, 1469, 1488, 1513, 1789, 3042, 3138, 3143, 3152, 3156, 3162, 3244, 3257, 3803
Zero-point energy: 3.880 eV
Entropy at 298.15 K (vibrations below 60 cm^-1 counted as 60): 416.4 J/(mol K)
Rotational constants (GHz): 1.697, 1.361, 0.871